Bond dissociation enthalpy by substituent (calculated, gas phase, 298.15 K, ±2 kJ/mol)

substituent      molecule          product                    bond dissociation enthalpy (kJ/mol)
bromo            FCNCBr            F[CH]NCBr + [H]            409.5
methoxycarbonyl  COC(=O)CNCF       COC(=O)CN[CH]F + [H]       410.5
acetyl           CC(=O)CNCF        CC(=O)CN[CH]F + [H]        411.0
formyl           O=CCNCF           O=CCN[CH]F + [H]           412.0
carboxy          O=C(O)CNCF        O=C(O)CN[CH]F + [H]        412.8
aminomethyl      NCCNCF            NCCN[CH]F + [H]            413.2
methyl           CCNCF             CCN[CH]F + [H]             414.6
tert-butyl       CC(C)(C)CNCF      CC(C)(C)CN[CH]F + [H]      414.7
isopropyl        CC(C)CNCF         CC(C)CN[CH]F + [H]         414.8
nitro            O=[N+]([O-])CNCF  O=[N+]([O-])CN[CH]F + [H]  415.2
H                CNCF              CN[CH]F + [H]              415.2
carbamoyl        NC(=O)CNCF        NC(=O)CN[CH]F + [H]        415.5
ethyl            CCCNCF            CCCN[CH]F + [H]            415.5
benzyl           FCNCCc1ccccc1     F[CH]NCCc1ccccc1 + [H]     415.8
cyclopropyl      FCNCC1CC1         F[CH]NCC1CC1 + [H]         415.8
acetoxy          CC(=O)OCNCF       CC(=O)OCN[CH]F + [H]       415.9
methylsulfonyl   CS(=O)(=O)CNCF    CS(=O)(=O)CN[CH]F + [H]    416.3
dimethylamino    CN(C)CNCF         CN(C)CN[CH]F + [H]         416.3
vinyl            C=CCNCF           C=CCN[CH]F + [H]           416.5
amino            NCNCF             NCN[CH]F + [H]             416.6
methoxy          COCNCF            COCN[CH]F + [H]            416.7
trifluoromethyl  FCNCC(F)(F)F      F[CH]NCC(F)(F)F + [H]      416.7
ethynyl          C#CCNCF           C#CCN[CH]F + [H]           417.0
phenyl           FCNCc1ccccc1      F[CH]NCc1ccccc1 + [H]      417.2
chloro           FCNCCl            F[CH]NCCl + [H]            417.2
methylthio       CSCNCF            CSCN[CH]F + [H]            417.5
mercapto         FCNCS             F[CH]NCS + [H]             417.6
hydroxymethyl    OCCNCF            OCCN[CH]F + [H]            417.6
cyano            N#CCNCF           N#CCN[CH]F + [H]           417.8
fluoro           FCNCF             F[CH]NCF + [H]             418.6
hydroxy          OCNCF             OCN[CH]F + [H]             419.5
acetamido        CC(=O)NCNCF       CC(=O)NCN[CH]F + [H]       422.1

substituent    molecule                             product                                      bond dissociation enthalpy (kJ/mol)
4-nitrophenyl  NC(Cc1ccccc1)c1ccc([N+](=O)[O-])cc1  N[C](Cc1ccccc1)c1ccc([N+](=O)[O-])cc1 + [H]  331.2
4-cyanophenyl  N#Cc1ccc(C(N)Cc2ccccc2)cc1           N#Cc1ccc([C](N)Cc2ccccc2)cc1 + [H]           333.3
cyano          N#CC(N)Cc1ccccc1                     N#C[C](N)Cc1ccccc1 + [H]                     347.6
chloromethyl   NC(CCl)Cc1ccccc1                     N[C](CCl)Cc1ccccc1 + [H]                     371.9
fluoromethyl   NC(CF)Cc1ccccc1                      N[C](CF)Cc1ccccc1 + [H]                      381.0
allyl          C=CCC(N)Cc1ccccc1                    C=CC[C](N)Cc1ccccc1 + [H]                    381.7
methoxymethyl  COCC(N)Cc1ccccc1                     COC[C](N)Cc1ccccc1 + [H]                     381.8
tert-butyl     CC(C)(C)C(N)Cc1ccccc1                CC(C)(C)[C](N)Cc1ccccc1 + [H]                382.6
hydroxymethyl  NC(CO)Cc1ccccc1                      N[C](CO)Cc1ccccc1 + [H]                      384.2
H              NCCc1ccccc1                          N[CH]Cc1ccccc1 + [H]                         385.1
hydroxy        NC(O)Cc1ccccc1                       N[C](O)Cc1ccccc1 + [H]                       393.2

substituent      molecule                         product                                  bond dissociation enthalpy (kJ/mol)
H                O=C(NCBr)c1ccccc1                O=C(NCBr)c1[c]cccc1 + [H]                462.5
methyl           CC(Br)NC(=O)c1ccccc1             CC(Br)NC(=O)c1[c]cccc1 + [H]             462.5
ethyl            CCC(Br)NC(=O)c1ccccc1            CCC(Br)NC(=O)c1[c]cccc1 + [H]            462.7
trifluoromethyl  O=C(NC(Br)C(F)(F)F)c1ccccc1      O=C(NC(Br)C(F)(F)F)c1[c]cccc1 + [H]      463.3
tert-butyl       CC(C)(C)C(Br)NC(=O)c1ccccc1      CC(C)(C)C(Br)NC(=O)c1[c]cccc1 + [H]      463.3
isopropyl        CC(C)C(Br)NC(=O)c1ccccc1         CC(C)C(Br)NC(=O)c1[c]cccc1 + [H]         463.3
vinyl            C=CC(Br)NC(=O)c1ccccc1           C=CC(Br)NC(=O)c1[c]cccc1 + [H]           463.5
phenyl           O=C(NC(Br)c1ccccc1)c1ccccc1      O=C(NC(Br)c1ccccc1)c1[c]cccc1 + [H]      463.6
dimethylamino    CN(C)C(Br)NC(=O)c1ccccc1         CN(C)C(Br)NC(=O)c1[c]cccc1 + [H]         463.8
fluoro           O=C(NC(F)Br)c1ccccc1             O=C(NC(F)Br)c1[c]cccc1 + [H]             464.0
bromo            O=C(NC(Br)Br)c1ccccc1            O=C(NC(Br)Br)c1[c]cccc1 + [H]            464.1
cyclopropyl      O=C(NC(Br)C1CC1)c1ccccc1         O=C(NC(Br)C1CC1)c1[c]cccc1 + [H]         464.3
mercapto         O=C(NC(S)Br)c1ccccc1             O=C(NC(S)Br)c1[c]cccc1 + [H]             464.3
ethynyl          C#CC(Br)NC(=O)c1ccccc1           C#CC(Br)NC(=O)c1[c]cccc1 + [H]           464.3
methylthio       CSC(Br)NC(=O)c1ccccc1            CSC(Br)NC(=O)c1[c]cccc1 + [H]            464.3
hydroxy          O=C(NC(O)Br)c1ccccc1             O=C(NC(O)Br)c1[c]cccc1 + [H]             464.4
chloro           O=C(NC(Cl)Br)c1ccccc1            O=C(NC(Cl)Br)c1[c]cccc1 + [H]            464.4
carboxy          O=C(NC(Br)C(=O)O)c1ccccc1        O=C(NC(Br)C(=O)O)c1[c]cccc1 + [H]        464.5
benzyl           O=C(NC(Br)Cc1ccccc1)c1ccccc1     O=C(NC(Br)Cc1ccccc1)c1[c]cccc1 + [H]     464.7
cyano            N#CC(Br)NC(=O)c1ccccc1           N#CC(Br)NC(=O)c1[c]cccc1 + [H]           464.7
acetyl           CC(=O)C(Br)NC(=O)c1ccccc1        CC(=O)C(Br)NC(=O)c1[c]cccc1 + [H]        464.8
hydroxymethyl    O=C(NC(Br)CO)c1ccccc1            O=C(NC(Br)CO)c1[c]cccc1 + [H]            464.8
formyl           O=CC(Br)NC(=O)c1ccccc1           O=CC(Br)NC(=O)c1[c]cccc1 + [H]           465.1
methoxycarbonyl  COC(=O)C(Br)NC(=O)c1ccccc1       COC(=O)C(Br)NC(=O)c1[c]cccc1 + [H]       465.4
nitro            O=C(NC(Br)[N+](=O)[O-])c1ccccc1  O=C(NC(Br)[N+](=O)[O-])c1[c]cccc1 + [H]  465.5
amino            NC(Br)NC(=O)c1ccccc1             NC(Br)NC(=O)c1[c]cccc1 + [H]             465.6
carbamoyl        NC(=O)C(Br)NC(=O)c1ccccc1        NC(=O)C(Br)NC(=O)c1[c]cccc1 + [H]        465.7
acetoxy          CC(=O)OC(Br)NC(=O)c1ccccc1       CC(=O)OC(Br)NC(=O)c1[c]cccc1 + [H]       465.9
methylsulfonyl   CS(=O)(=O)C(Br)NC(=O)c1ccccc1    CS(=O)(=O)C(Br)NC(=O)c1[c]cccc1 + [H]    466.3
acetamido        CC(=O)NC(Br)NC(=O)c1ccccc1       CC(=O)NC(Br)NC(=O)c1[c]cccc1 + [H]       467.0
methoxy          COC(Br)NC(=O)c1ccccc1            COC(Br)NC(=O)c1[c]cccc1 + [H]            472.6
aminomethyl      NCC(Br)NC(=O)c1ccccc1            NCC(Br)NC(=O)c1[c]cccc1 + [H]            474.9